Calculated heats of reaction (isolated molecules, 298.15 K, ±0.9 kcal/mol)

| reaction | ΔH (kcal/mol) |
| --- | --- |
| NCN1CC(C(Cl)c2ccccc2)CC1=O + Cl → NCN1CC(Cc2ccccc2)CC1=O + ClCl | 29.6 |
| NCN1CC(Cc2ccc([N+](=O)[O-])cc2)CC1=O + O → NCN1CC(Cc2ccccc2)CC1=O + O[N+](=O)[O-] | 30.1 |
| NCN1CC(Cc2cccc(Cl)c2)CC1=O + Cl → NCN1CC(Cc2ccccc2)CC1=O + ClCl | 29.2 |
| NCN1CC(Cc2ccccc2Cl)CC1=O + Cl → NCN1CC(Cc2ccccc2)CC1=O + ClCl | 29.7 |
| NCN1CC(Cc2ccccc2[N+](=O)[O-])CC1=O + O → NCN1CC(Cc2ccccc2)CC1=O + O[N+](=O)[O-] | 27.5 |
| CC1CC(=O)N(CN)C1 + Cc1ccccc1 → NCN1CC(Cc2ccccc2)CC1=O + C | -3.6 |
| NC(Cl)N1CC(Cc2ccccc2)CC1=O + Cl → NCN1CC(Cc2ccccc2)CC1=O + ClCl | 33.4 |